Conformers (computed, isolated molecules, atoms numbered as in the SMILES, hydrogens last, ±0.1 kcal/mol)

FC(F)(F)OCCC[SiH3]:

conformer: shape, energy above the lowest (kcal/mol)
- 1: F1-C2-O5-C6 -180°; C2-O5-C6-C7 -177°; O5-C6-C7-C8 63°; C6-C7-C8-Si9 178°, 0.00
- 2: F1-C2-O5-C6 -180°; C2-O5-C6-C7 180°; O5-C6-C7-C8 -180°; C6-C7-C8-Si9 -180°, 0.19
- 3: F1-C2-O5-C6 179°; C2-O5-C6-C7 178°; O5-C6-C7-C8 59°; C6-C7-C8-Si9 64°, 0.56
- 4: F1-C2-O5-C6 61°; C2-O5-C6-C7 -179°; O5-C6-C7-C8 178°; C6-C7-C8-Si9 66°, 1.10
- 5: F1-C2-O5-C6 74°; C2-O5-C6-C7 -73°; O5-C6-C7-C8 -56°; C6-C7-C8-Si9 -179°, 1.23

C=C(C)C(=S)CC(=O)O:

- 1: C1-C2-C4-S5 175°; C2-C4-C6-C7 -65°; C4-C6-C7-O8 133°; C6-C7-O9-H17 -179°, 0.00
- 2: C1-C2-C4-S5 -177°; C2-C4-C6-C7 74°; C4-C6-C7-O8 11°; C6-C7-O9-H17 -177°, 0.28
- 3: C1-C2-C4-S5 164°; C2-C4-C6-C7 90°; C4-C6-C7-O8 -120°; C6-C7-O9-H17 -5°, 1.55
- 4: C1-C2-C4-S5 -25°; C2-C4-C6-C7 -66°; C4-C6-C7-O8 2°; C6-C7-O9-H17 179°, 2.63
- 5: C1-C2-C4-S5 -29°; C2-C4-C6-C7 83°; C4-C6-C7-O8 2°; C6-C7-O9-H17 -179°, 2.90

CC(C)c1cccc(C(=O)NCC2CC2)c1:

- 1: C1-C2-C4-C5 -61°; C7-C8-C9-O10 153°; C8-C9-N11-C12 -175°; C9-N11-C12-C13 90°; N11-C12-C13-C14 -150°, 0.00
- 2: C1-C2-C4-C5 62°; C7-C8-C9-O10 -158°; C8-C9-N11-C12 173°; C9-N11-C12-C13 -81°; N11-C12-C13-C14 -81°, 0.01
- 3: C1-C2-C4-C5 -56°; C7-C8-C9-O10 -157°; C8-C9-N11-C12 176°; C9-N11-C12-C13 174°; N11-C12-C13-C14 81°, 0.06
- 4: C1-C2-C4-C5 -119°; C7-C8-C9-O10 22°; C8-C9-N11-C12 175°; C9-N11-C12-C13 165°; N11-C12-C13-C14 149°, 0.12
- 5: C1-C2-C4-C5 114°; C7-C8-C9-O10 -24°; C8-C9-N11-C12 -173°; C9-N11-C12-C13 91°; N11-C12-C13-C14 -149°, 0.13

CC#CCC(=O)CC#N:

- 1: C3-C4-C5-O6 130°; C4-C5-C7-C8 -44°, 0.00
- 2: C3-C4-C5-O6 -147°; C4-C5-C7-C8 171°, 0.85
- 3: C3-C4-C5-O6 145°; C4-C5-C7-C8 83°, 1.02
- 4: C3-C4-C5-O6 6°; C4-C5-C7-C8 -30°, 1.38
- 5: C3-C4-C5-O6 -1°; C4-C5-C7-C8 180°, 2.74

CC(=O)Oc1cccc(NC[N+](=O)[O-])c1:

- 1: C1-C2-O4-C5 -178°; C2-O4-C5-C6 -124°; C8-C9-N10-C11 -171°; C9-N10-C11-N12 66°; N10-C11-N12-O13 29°, 0.00
- 2: C1-C2-O4-C5 179°; C2-O4-C5-C6 -131°; C8-C9-N10-C11 -13°; C9-N10-C11-N12 -66°; N10-C11-N12-O13 153°, 0.35
- 3: C1-C2-O4-C5 -180°; C2-O4-C5-C6 81°; C8-C9-N10-C11 170°; C9-N10-C11-N12 -66°; N10-C11-N12-O13 -29°, 0.41
- 4: C1-C2-O4-C5 178°; C2-O4-C5-C6 -64°; C8-C9-N10-C11 -12°; C9-N10-C11-N12 -66°; N10-C11-N12-O13 153°, 0.46
- 5: C1-C2-O4-C5 179°; C2-O4-C5-C6 -61°; C8-C9-N10-C11 12°; C9-N10-C11-N12 66°; N10-C11-N12-O13 -153°, 0.63

C=C(C)[C@@H]1CC[C@@H](S(C)(=O)=O)CC1:

- 1: C1-C2-C4-C5 -117°; C6-C7-S8-C9 -61°; C2 on C4 equatorial; S8 on C7 equatorial, 0.00
- 2: C1-C2-C4-C5 -118°; C6-C7-S8-C9 64°; C2 on C4 equatorial; S8 on C7 equatorial, 0.17
- 3: C1-C2-C4-C5 -110°; C6-C7-S8-C9 -58°, 5.32
- 4: C1-C2-C4-C5 22°; C6-C7-S8-C9 -58°, 5.65
- 5: C1-C2-C4-C5 -109°; C6-C7-S8-C9 70°, 6.37